Calculated forces (±0.009 eV/Å), one bond to hydrogen stretched or pressed. Atoms in the order of the SMILES, hydrogens last

molecule	bond	relaxed length (Å)	length (Å)	force on H, away from its neighbour (eV/Å)	energy above the relaxed shape (eV)
C[Si](C)(C)[C@H]1COC(=O)[C@H]1Br	C3–H16	1.090	1.417	-4.460	0.984